Bond lengths and angles of C[C@H]1CC[C@@H]1N(C)[C@H](C(=O)Nc1nc[nH]n1)P(C)C (calculated, isolated molecules, atoms numbered as in the SMILES, hydrogens last)

bond: length (Å)
C1-C2: 1.513
C2-C3: 1.546
C3-C4: 1.544
C4-C5: 1.540
C5-N6: 1.452
N6-C7: 1.460
N6-C8: 1.467
C8-C9: 1.532
C9=O10: 1.212
C9-N11: 1.367
N11-C12: 1.380
C12:N13: 1.364
N13:C14: 1.317
C14:N15: 1.337
N15:N16: 1.359
C8-P17: 1.885
P17-C18: 1.836
P17-C19: 1.835
C5-C2: 1.546
N16:C12: 1.321
C1-H20: 1.090
C1-H21: 1.091
C1-H22: 1.091
C2-H23: 1.093
C3-H24: 1.087
C3-H25: 1.090
C4-H26: 1.090
C4-H27: 1.088
C5-H28: 1.100
C7-H29: 1.088
C7-H30: 1.090
C7-H31: 1.097
C8-H32: 1.095
N11-H33: 1.011
C14-H34: 1.076
N15-H35: 1.003
C18-H36: 1.090
C18-H37: 1.089
C18-H38: 1.088
C19-H39: 1.087
C19-H40: 1.090
C19-H41: 1.090

angle: value (degrees)
C1-C2-C3: 117.8
C1-C2-C5: 119.6
C3-C2-C5: 87.7
C2-C3-C4: 88.8
C3-C4-C5: 88.0
C4-C5-N6: 116.7
C4-C5-C2: 89.0
N6-C5-C2: 117.4
C5-N6-C7: 111.0
C5-N6-C8: 111.7
C7-N6-C8: 113.0
N6-C8-C9: 111.9
N6-C8-P17: 114.3
C9-C8-P17: 115.6